**Computed electron affinities of radicals (gas phase, 298.15 K, ±1.8 kJ/mol)**

radical: anion; electron affinity (kJ/mol)
N#C[CH]OCC#N: N#C[CH-]OCC#N; 176
N#C[CH]OCC(F)(F)F: N#C[CH-]OCC(F)(F)F; 162
N#C[CH]OCCO: N#C[CH-]OCCO; 140
N#CCOCC[O]: N#CCOCC[O-]; 248